**Calculated torsional profiles (gas phase, the rest relaxed at each angle, atoms numbered as in the SMILES, hydrogens last, from a machine-learned potential, ±0.1 kcal/mol)**

C[Si](C)(C)[C@@H]1C=C1[N+](=O)[O-]

C1-Si2-C5-C6 angle (degrees): energy (kcal/mol)
- 0: 0.6
- 60: 0.3
- 120: 0.6
- 180: 0.3
- 240: 0.6
- 300: 0.3

C1=C[C@@H](c2ccccc2)CCC1

C2-C3-C4-C5 angle (degrees): energy (kcal/mol)
- 0: 1.9
- 60: 0.2
- 120: 1.8
- 180: 1.9
- 240: 0.2
- 300: 1.9

C=CCC1C=CNC=C1

- 0: 4.4
- 60: 0.1
- 120: 3.3
- 180: 0.0
- 240: 3.3
- 300: 0.1

C=C/C=N/C(C)(C)C

C3-N4-C5-C6 angle (degrees): energy (kcal/mol)
- 0: 0.0
- 60: 1.0
- 120: 0.0
- 180: 1.0
- 240: 0.0
- 300: 1.0